Electron affinities of radicals, computed (isolated molecules, 298.15 K, machine-learned potential, ±1.8 kJ/mol)

radical,anion,electron affinity (kJ/mol)
[S]C#CCS,[S-]C#CCS,256.4
[S]CC#CS,[S-]CC#CS,228.9
C[C](C#N)CN,C[C-](C#N)CN,130.7
CC(C#N)C[NH],CC(C#N)C[NH-],133.3
[O]C(=O)C1C=CCOO1,O=C([O-])C1C=CCOO1,368.9
[CH2]C(=O)C(O)O,[CH2-]C(=O)C(O)O,237.2
CC(=O)[C](O)O,CC(=O)[C-](O)O,99.4
[NH]C(=S)CCN,[NH-]C(=S)CCN,284.7
[O]C1=NCCO1,[O-]C1=NCCO1,267.1
C=C[C](C=O)COC,C=C[C-](C=O)COC,204.9
[C]#CC1CCC1CCO,[C-]#CC1CCC1CCO,320.2
C#CC1CCC1CC[O],C#CC1CCC1CC[O-],203.3
C=CCOC(C=C)C[NH],C=CCOC(C=C)C[NH-],90.7
N#C[CH]c1ccncn1,N#C[CH-]c1ccncn1,268.3